Isomers (calculated, gas phase, 298.15 K)

C11H16OS2 (±3 kJ/mol)

isomer,ΔH relative to the lowest isomer listed (kJ/mol)
CC(C)CSSCOc1ccccc1,0.0
CCCSSCc1ccc(OC)cc1,2.1
COCCSSCc1ccc(C)cc1,14.7
C[S@@](=O)[C@H]1CC[C@H](c2cccs2)CC1,41.5

C10H8FN (±0.9 kJ/mol)

isomer,ΔH relative to the lowest isomer listed (kJ/mol)
C#C[C@@H]1N[C@H]1c1ccc(F)cc1,0.0
C#C[C@@H]1N[C@@H]1c1ccc(F)cc1,5.6

C7H9NO4S (±1 kJ/mol)

isomer,ΔH relative to the lowest isomer listed (kJ/mol)
C[S@@](=O)[C@H]1C(=O)NC(=O)[C@@H]1[C@H]1CO1,0.0
C[S@@](=O)[C@H]1C(=O)NC(=O)[C@@H]1[C@@H]1CO1,4.7
C[S@@](=O)[C@@H]1C(=O)NC(=O)[C@H]1[C@H]1CO1,8.2
C[S@@](=O)[C@@H]1C(=O)NC(=O)[C@@H]1[C@@H]1CO1,20.2

C6H11NOS (±1.7 kJ/mol)

isomer,ΔH relative to the lowest isomer listed (kJ/mol)
CC[C@@H]1S[C@H]1NC(C)=O,0.0
C1C[C@@H]2NCS[C@@H]2CO1,49.5
CN[C@@]1(C=O)CCSC1,54.4
C1OC[C@@H]2CNC[C@@H]2S1,81.6
C=C(OC)[C@@H]1NCCS1,112.6
C[C@@H]1CC[C@@H](/C=N/O)S1,139.1